**Computed electron affinities of radicals (isolated molecules, 298.15 K, ±1.9 kJ/mol)**

radical: anion; electron affinity (kJ/mol)
COC=C[CH]C(N)=O: COC=C[CH-]C(N)=O; 132.2
COC=CCC([NH])=O: COC=CCC([NH-])=O; 281.6
COC=CC[CH]C#N: COC=CC[CH-]C#N; 138.3